Geometry, computed (gas phase, Å, at the energy minimum):

36
C11H14FN3O6S
C -0.023 2.062 -0.552
H -2.970 -3.997 -1.807
O 2.307 -0.376 1.990
N -0.267 3.086 0.180
F -1.648 -5.043 -0.698
C -0.052 0.661 1.437
C -0.655 -0.735 1.570
S 1.475 0.718 2.412
H -3.433 -4.302 -0.116
O -2.794 -1.719 -0.422
C 2.265 2.219 1.936
N 0.214 0.833 0.023
C -2.063 -2.694 -0.389
C -0.023 -0.408 -0.738
H 2.501 2.177 0.877
C -0.061 -1.478 0.373
H -0.687 1.456 1.824
H 0.962 -1.763 0.605
H 1.114 2.706 -3.454
C 1.877 -0.926 -2.534
H -0.262 -3.543 -0.065
C 0.021 2.144 -2.058
H 2.635 -1.143 -3.245
H -0.404 -1.208 2.517
N -0.765 -2.675 -0.020
O 1.074 0.814 3.786
H 3.175 2.257 2.532
O 1.165 2.681 -2.488
H 1.610 3.053 2.165
H -0.673 4.900 0.015
O -0.419 4.233 -0.626
H -0.996 -0.369 -1.231
O -0.874 1.768 -2.762
C 1.021 -0.675 -1.724
H -1.735 -0.668 1.469
C -2.611 -4.050 -0.782
SMILES: C#C[C@H]1[C@H](NC(=O)CF)C[C@@H](S(C)(=O)=O)N1/C(=N/O)C(=O)O

22
C7H11ClO2S
Cl -1.476 -2.259 0.797
C 0.247 -0.119 0.776
S -0.533 1.689 -1.902
H 1.874 -0.585 3.599
H -1.572 0.772 1.577
C 2.836 -0.815 1.734
H -0.059 -1.421 -0.893
H 3.774 -1.059 2.206
H 2.803 -0.795 0.656
H -1.518 1.025 -3.933
H -2.755 1.596 -2.782
C -1.372 1.497 -0.354
C 0.023 -1.502 0.186
H 0.839 -2.165 0.452
H -2.267 2.104 -0.283
C -0.965 0.762 0.680
C 1.793 -0.547 2.522
H 1.086 0.327 0.244
H -2.030 -0.033 -2.582
O 0.598 0.732 -1.967
C -1.857 0.992 -2.901
O 0.532 -0.196 2.169
SMILES: C=CO[C@H](/C=C\[S@](C)=O)CCl

25
C8H12ClNO3
H -2.402 -4.052 -0.979
Cl -2.503 1.059 0.468
H -1.653 -0.664 -1.730
H -0.524 2.641 -0.764
H 0.454 0.576 2.212
H 0.302 1.289 -1.594
C -2.294 -2.986 -0.807
H 0.085 -1.016 -1.839
H 1.522 2.837 0.600
O -0.336 -1.452 1.058
H -0.377 2.146 2.003
H 4.036 0.295 0.981
O -1.047 -2.607 -1.359
C 0.015 1.706 -0.634
C -0.593 -0.728 0.131
C 0.115 1.321 1.496
O 2.175 -0.038 -0.635
C -0.739 0.785 0.344
H 3.322 1.661 1.755
C 1.127 1.838 0.426
H -3.113 -2.455 -1.302
H -2.331 -2.787 0.265
C 2.248 0.850 0.195
N 3.336 1.015 0.990
C -0.828 -1.233 -1.282
SMILES: COCC(=O)[C@@]1(Cl)C[C@@H](C(N)=O)C1

47
C16H23N5O2S
H 3.405 2.221 1.175
H 3.488 -1.433 0.223
N 1.933 0.830 0.678
N -0.651 -0.961 -0.932
H -0.799 0.653 0.360
C -2.424 -2.584 -0.688
O -6.763 -1.148 -0.583
H 0.694 0.344 2.974
C 2.318 2.718 -0.674
C 2.623 -1.586 0.866
N -2.885 -0.249 -0.677
H -1.703 -3.386 -0.782
C 3.372 0.107 2.536
C -8.156 -1.398 -0.361
N -4.175 -0.551 -0.522
H 1.226 1.777 -2.340
H 0.164 -0.934 1.871
H 2.840 3.674 -2.551
O -6.344 -3.192 0.254
C 1.002 -0.566 2.461
C 2.237 -0.297 1.599
H 1.727 -0.198 -1.183
H 1.933 3.566 -0.110
C -4.515 -1.829 -0.438
H 1.800 -1.960 0.258
S 4.445 1.025 -0.636
C -5.969 -2.149 -0.211
C -0.184 0.056 -0.318
C 1.149 1.901 -1.260
H -8.665 -0.498 -0.684
C 2.988 1.738 0.299
C 3.329 3.174 -1.714
H 4.315 0.241 2.008
C -2.007 -1.242 -0.744
H 3.478 1.315 -2.832
C 1.207 0.532 -0.555
H 3.514 -0.682 3.273
H 2.869 -2.354 1.600
H 0.200 2.393 -1.053
C 4.081 1.931 -2.166
H 5.019 2.165 -2.664
H 4.033 3.875 -1.263
H -8.341 -1.590 0.692
H 3.131 1.027 3.070
H 1.232 -1.329 3.205
H -8.481 -2.257 -0.943
N -3.690 -2.887 -0.517
SMILES: COC(=O)c1ncc(/N=C/[C@H]2C[C@@H]3CCS[C@@H]3N2C(C)(C)C)nn1

23
C12H9NO
C 0.499 4.303 0.132
O -1.251 1.591 2.862
C 0.217 -1.671 0.821
H 0.394 5.310 0.507
C -0.038 3.258 0.778
H 0.729 -3.755 0.744
H -0.571 0.237 -1.863
H -1.593 -0.288 2.251
C -1.116 0.690 2.065
H -0.143 -1.903 -3.016
H 1.057 4.168 -0.786
C -0.267 -0.629 -1.293
C 0.109 1.916 0.258
C -0.037 -1.830 -1.944
H 0.338 -1.613 1.894
C -0.353 0.759 0.792
H -0.583 3.396 1.699
C -0.135 -0.527 0.096
C 0.447 -2.879 0.180
H 0.663 1.841 -0.674
N 0.752 -5.211 -2.419
C 0.322 -2.960 -1.207
C 0.560 -4.206 -1.877
SMILES: C=C/C=C(\C=O)c1ccc(C#N)cc1

44
C14H22N6OS
H -3.087 -3.363 3.929
H -3.458 -0.339 4.040
H 4.043 -0.235 -2.616
H -1.105 -3.046 2.260
H -1.670 -2.425 -2.753
C 1.289 1.117 -2.636
N -1.405 -1.897 -1.942
H -1.455 -0.023 2.390
H -3.134 -2.384 5.386
H -3.446 -2.205 1.622
C -1.712 -1.009 1.991
H -3.755 -0.473 1.582
C 0.785 0.242 -3.602
H -4.703 -1.510 3.647
C -3.632 -1.314 3.577
C -0.922 -2.079 2.738
H 2.989 4.206 -4.959
C -0.138 -0.029 -1.068
N -0.099 -0.718 -3.387
H 2.604 3.670 -1.159
N 2.111 2.896 -3.948
H 0.873 3.882 -1.536
C -3.210 -1.256 2.112
S 1.194 2.059 0.011
C 1.595 3.643 -0.761
H -0.783 -2.917 4.719
N -0.585 -0.099 0.258
C -1.343 -2.136 4.203
H -1.758 -2.072 -1.016
C 2.390 2.010 -3.053
N -1.335 -1.052 0.578
H 3.396 0.335 -1.066
H -1.088 -1.189 4.686
C 0.774 1.011 -1.338
H 1.500 4.359 0.052
H 5.051 0.716 -1.516
H 0.144 -1.867 2.646
N 3.629 1.851 -2.493
H 1.152 0.336 -4.617
O 3.305 3.601 -4.285
H 4.341 2.370 -2.979
C 4.043 0.590 -1.901
C -2.843 -2.377 4.335
C -0.542 -0.882 -2.130
SMILES: CN/C(=N\O)c1cnc(N)c(/N=N/C2CCCCC2)c1SC